One bond to hydrogen stretched or pressed, calculated positions (bohr) and forces (hartree/bohr, ±0.00018). Atoms in the order of the SMILES, hydrogens last

molecule,bond,relaxed length (bohr),length (bohr),"force on H, away from its neighbour (hartree/bohr)",energy above the relaxed shape (hartree)
CC(=O)/C=N/CNC(C)=O,C6–H15,2.061,1.813,0.1233,0.0134

# CC(=O)/C=N/CNC(C)=O

20
positions, forces
C 0.194 -5.974 -1.412 0.0001 0.0002 -0.0005
C -2.241 -4.524 -1.437 -0.0007 0.0001 -0.0001
O -4.301 -5.514 -1.255 0.0003 0.0001 -0.0001
C -2.116 -1.708 -1.701 -0.0006 0.0004 0.0002
N -0.019 -0.615 -2.104 0.0030 -0.0027 -0.0005
C -0.114 2.135 -2.309 0.1099 -0.0394 -0.0030
N 1.259 3.274 -0.260 0.0034 0.0007 0.0009
C 0.181 3.382 2.087 0.0006 0.0003 -0.0002
C 1.902 4.218 4.195 0.0001 0.0000 0.0001
O -2.025 2.837 2.428 -0.0008 -0.0003 -0.0005
H 1.294 -5.535 -3.094 -0.0001 0.0000 0.0003
H -0.218 -7.979 -1.312 0.0000 -0.0001 0.0001
H 1.326 -5.391 0.205 0.0001 0.0000 0.0001
H -3.918 -0.718 -1.528 -0.0005 -0.0002 0.0001
H -1.815 2.761 -2.259 -0.1160 0.0416 0.0031
H 0.779 2.675 -4.079 0.0015 -0.0005 -0.0001
H 3.147 3.407 -0.394 -0.0004 -0.0003 0.0003
H 2.570 2.547 5.195 -0.0001 0.0001 -0.0001
H 0.821 5.360 5.513 0.0002 -0.0001 -0.0002
H 3.528 5.280 3.519 -0.0002 -0.0001 0.0000